Computed conformers (gas phase, atoms numbered as in the SMILES, hydrogens last, ±0.4 kJ/mol):

CO[C@@H]1C[C@@H](C(=O)O[C@@H]2CC[C@H](C)C2)C[C@H](C(=O)OCB(O)O)O1

conformer: shape | relative energy (kJ/mol)
1: C1-O2-C3-C4 -161°; C4-C5-C6-O7 106°; C5-C6-O8-C9 180°; C6-O8-C9-C10 -75°; C15-C16-C17-O18 8°; O2 on C3 axial; C6 on C5 equatorial; C17 on C16 axial; hydrogen bond O23-H···O18 1.91 Å | 0.00
2: C1-O2-C3-C4 -174°; C4-C5-C6-O7 -162°; C5-C6-O8-C9 179°; C6-O8-C9-C10 -74°; C15-C16-C17-O18 19°; O2 on C3 equatorial; C6 on C5 axial; C17 on C16 equatorial | 19.29
3: C1-O2-C3-C4 -173°; C4-C5-C6-O7 106°; C5-C6-O8-C9 176°; C6-O8-C9-C10 -81°; C15-C16-C17-O18 126°; hydrogen bond O23-H···O24 2.09 Å | 22.07
4: C1-O2-C3-C4 -173°; C4-C5-C6-O7 108°; C5-C6-O8-C9 178°; C6-O8-C9-C10 -165°; C15-C16-C17-O18 -88°; hydrogen bond O23-H···O18 1.93 Å | 30.40

CO[C@@H]1C[C@@H](C(=O)O[C@H]2CC[C@@H](C)C2)C[C@H](C(=O)OCB(O)O)O1

1: C1-O2-C3-C4 -171°; C4-C5-C6-O7 -15°; C5-C6-O8-C9 178°; C6-O8-C9-C10 166°; C15-C16-C17-O18 67°; O2 on C3 equatorial; C6 on C5 axial; C17 on C16 equatorial | 0.00
2: C1-O2-C3-C4 -176°; C4-C5-C6-O7 128°; C5-C6-O8-C9 178°; C6-O8-C9-C10 171°; C15-C16-C17-O18 -118°; O2 on C3 equatorial; C6 on C5 axial; C17 on C16 equatorial; hydrogen bond O23-H···O18 1.93 Å | 13.23
3: C1-O2-C3-C4 -160°; C4-C5-C6-O7 150°; C5-C6-O8-C9 176°; C6-O8-C9-C10 169°; C15-C16-C17-O18 -144° | 24.30
4: C1-O2-C3-C4 -172°; C4-C5-C6-O7 -130°; C5-C6-O8-C9 179°; C6-O8-C9-C10 79°; C15-C16-C17-O18 113°; hydrogen bond O22-H···O24 2.11 Å | 25.38
5: C1-O2-C3-C4 -174°; C4-C5-C6-O7 -2°; C5-C6-O8-C9 -179°; C6-O8-C9-C10 165°; C15-C16-C17-O18 87°; O2 on C3 equatorial; C6 on C5 axial; C17 on C16 equatorial | 34.65

CO[C@@H]1C[C@@H](C(=O)OC2CNCNC2)C[C@@H]1NC(=O)c1nn[nH]n1

1: C1-O2-C3-C4 -83°; C4-C5-C6-O7 108°; C5-C6-O8-C9 177°; C6-O8-C9-C10 85°; C15-C16-N17-C18 163°; O8 on C9 equatorial | 0.00
2: C1-O2-C3-C4 -171°; C4-C5-C6-O7 26°; C5-C6-O8-C9 -174°; C6-O8-C9-C10 73°; C15-C16-N17-C18 73° | 21.51
3: C1-O2-C3-C4 -172°; C4-C5-C6-O7 84°; C5-C6-O8-C9 174°; C6-O8-C9-C10 -84°; C15-C16-N17-C18 70° | 25.38
4: C1-O2-C3-C4 -171°; C4-C5-C6-O7 20°; C5-C6-O8-C9 -176°; C6-O8-C9-C10 -71°; C15-C16-N17-C18 72°; hydrogen bond N13-H···O7 2.17 Å | 25.40
5: C1-O2-C3-C4 55°; C4-C5-C6-O7 100°; C5-C6-O8-C9 176°; C6-O8-C9-C10 63°; C15-C16-N17-C18 167°; O8 on C9 equatorial | 28.56